## Computed enthalpies of homolysis (gas phase, 298.15 K, ±0.6 kcal/mol)

### CC(=O)CCC(=O)C=CCC#N

bond: radicals formed | enthalpy of homolysis (kcal/mol)
- C-C: methyl radical, [CH3] + N#CCC=CC(=O)CC[C]=O | 86.0
- C-C: acetyl radical, C[C]=O + [CH2]CC(=O)C=CCC#N | 85.3
- C-C: [CH2]C(C)=O + [CH2]C(=O)C=CCC#N | 79.9
- C-C: [CH2]CC(C)=O + N#CCC=C[C]=O | 86.5
- C-C: CC(=O)CC[C]=O + [CH]=CCC#N | 98.5
- C-C: [CH]=CC(=O)CCC(C)=O + [CH2]C#N | 93.8
- C-C: [CH2]C=CC(=O)CCC(C)=O + [C]#N | 102.4
- C-H: [CH2]C(=O)CCC(=O)C=CCC#N + hydrogen atom, [H] | 98.1
- C-H: CC(=O)[CH]CC(=O)C=CCC#N + hydrogen atom, [H] | 94.6
- C-H: CC(=O)C[CH]C(=O)C=CCC#N + hydrogen atom, [H] | 92.8
- C-H: CC(=O)CCC(=O)[C]=CCC#N + hydrogen atom, [H] | 109.2
- C-H: CC(=O)CCC(=O)C=[C]CC#N + hydrogen atom, [H] | 110.8
- C-H: CC(=O)CCC(=O)C=C[CH]C#N + hydrogen atom, [H] | 79.9

### CC(=O)Nc1ccc(CO)cc1C(=O)O

- C-C: methyl radical, [CH3] + O=[C]Nc1ccc(CO)cc1C(=O)O | 88.7
- C-N: acetyl radical, C[C]=O + [NH]c1ccc(CO)cc1C(=O)O | 83.5
- C-N: CC([NH])=O + O=C(O)c1[c]ccc(CO)c1 | 113.9
- C-C: CC(=O)Nc1cc[c]cc1C(=O)O + [CH2]O | 100.0
- C-O: [CH2]c1ccc(NC(C)=O)c(C(=O)O)c1 + hydroxyl radical, [OH] | 81.0
- C-C: CC(=O)Nc1[c]cc(CO)cc1 + O=[C]O | 109.8
- C-O: CC(=O)Nc1ccc(CO)cc1[C]=O + hydroxyl radical, [OH] | 109.5
- C-H: [CH2]C(=O)Nc1ccc(CO)cc1C(=O)O + hydrogen atom, [H] | 97.6
- N-H: CC(=O)[N]c1ccc(CO)cc1C(=O)O + hydrogen atom, [H] | 103.2
- C-H: CC(=O)Nc1[c]cc(CO)cc1C(=O)O + hydrogen atom, [H] | 112.9
- C-H: CC(=O)Nc1c[c]c(CO)cc1C(=O)O + hydrogen atom, [H] | 112.4
- C-H: CC(=O)Nc1ccc([CH]O)cc1C(=O)O + hydrogen atom, [H] | 83.1
- O-H: CC(=O)Nc1ccc(C[O])cc1C(=O)O + hydrogen atom, [H] | 104.8
- C-H: CC(=O)Nc1ccc(CO)[c]c1C(=O)O + hydrogen atom, [H] | 113.7
- O-H: CC(=O)Nc1ccc(CO)cc1C([O])=O + hydrogen atom, [H] | 111.1

### CN(C)CC(=O)Nc1cccc(C2CC2)c1

- C-N: methyl radical, [CH3] + C[N]CC(=O)Nc1cccc(C2CC2)c1 | 77.7
- C-N: C[N]C + [CH2]C(=O)Nc1cccc(C2CC2)c1 | 78.3
- C-C: [CH2]N(C)C + O=[C]Nc1cccc(C2CC2)c1 | 81.4
- C-N: CN(C)C[C]=O + [NH]c1cccc(C2CC2)c1 | 85.5
- C-N: CN(C)CC([NH])=O + [c]1cccc(C2CC2)c1 | 114.5
- C-C: CN(C)CC(=O)Nc1c[c]ccc1 + [CH]1CC1 | 112.4
- C-H: [CH2]N(C)CC(=O)Nc1cccc(C2CC2)c1 + hydrogen atom, [H] | 94.0
- C-H: CN(C)[CH]C(=O)Nc1cccc(C2CC2)c1 + hydrogen atom, [H] | 87.3
- N-H: CN(C)CC(=O)[N]c1cccc(C2CC2)c1 + hydrogen atom, [H] | 101.6
- C-H: CN(C)CC(=O)Nc1[c]ccc(C2CC2)c1 + hydrogen atom, [H] | 114.0
- C-H: CN(C)CC(=O)Nc1c[c]cc(C2CC2)c1 + hydrogen atom, [H] | 112.4
- C-H: CN(C)CC(=O)Nc1cc[c]c(C2CC2)c1 + hydrogen atom, [H] | 112.6
- C-H: CN(C)CC(=O)Nc1cccc([C]2CC2)c1 + hydrogen atom, [H] | 97.7
- C-H: CN(C)CC(=O)Nc1cccc(C2[CH]C2)c1 + hydrogen atom, [H] | 108.1
- C-H: CN(C)CC(=O)Nc1[c]c(C2CC2)ccc1 + hydrogen atom, [H] | 112.7

### CS(=O)(=O)c1ccc2cccc(F)c2c1

- C-S: methyl radical, [CH3] + O=[S](=O)c1ccc2cccc(F)c2c1 | 71.9
- C-S: C[S](=O)=O + Fc1cccc2cc[c]cc12 | 82.9
- C-F: CS(=O)(=O)c1ccc2ccc[c]c2c1 + fluorine atom, [F] | 126.4
- C-H: [CH2]S(=O)(=O)c1ccc2cccc(F)c2c1 + hydrogen atom, [H] | 104.3
- C-H: CS(=O)(=O)c1[c]cc2cccc(F)c2c1 + hydrogen atom, [H] | 114.6
- C-H: CS(=O)(=O)c1c[c]c2cccc(F)c2c1 + hydrogen atom, [H] | 113.7
- C-H: CS(=O)(=O)c1ccc2[c]ccc(F)c2c1 + hydrogen atom, [H] | 114.3
- C-H: CS(=O)(=O)c1ccc2c[c]cc(F)c2c1 + hydrogen atom, [H] | 113.3
- C-H: CS(=O)(=O)c1ccc2cc[c]c(F)c2c1 + hydrogen atom, [H] | 115.8
- C-H: CS(=O)(=O)c1[c]c2c(F)cccc2cc1 + hydrogen atom, [H] | 115.9

### CCc1ccc(CO)o1

- C-C: methyl radical, [CH3] + [CH2]c1ccc(CO)o1 | 74.4
- C-C: ethyl radical, [CH2]C + OCc1cc[c]o1 | 111.8
- C-C: CCc1cc[c]o1 + [CH2]O | 107.8
- C-O: [CH2]c1ccc(CC)o1 + hydroxyl radical, [OH] | 77.3
- C-H: [CH2]Cc1ccc(CO)o1 + hydrogen atom, [H] | 102.1
- C-H: C[CH]c1ccc(CO)o1 + hydrogen atom, [H] | 84.5
- C-H: CCc1[c]cc(CO)o1 + hydrogen atom, [H] | 119.7
- C-H: CCc1c[c]c(CO)o1 + hydrogen atom, [H] | 119.8
- C-H: CCc1ccc([CH]O)o1 + hydrogen atom, [H] | 81.0
- O-H: CCc1ccc(C[O])o1 + hydrogen atom, [H] | 106.4

### COc1ccc2cc(C(C)(c3cnco3)C(F)(F)F)ccc2c1

- C-O: methyl radical, [CH3] + CC(c1ccc2cc([O])ccc2c1)(c1cnco1)C(F)(F)F | 64.1
- C-O: methoxy radical, C[O] + CC(c1ccc2c[c]ccc2c1)(c1cnco1)C(F)(F)F | 103.0
- C-C: COc1ccc2c[c]ccc2c1 + C[C](c1cnco1)C(F)(F)F | 86.7
- C-C: COc1ccc2cc([C](c3cnco3)C(F)(F)F)ccc2c1 + methyl radical, [CH3] | 72.4
- C-C: COc1ccc2cc([C](C)C(F)(F)F)ccc2c1 + [c]1cnco1 | 99.0
- C-C: COc1ccc2cc([C](C)c3cnco3)ccc2c1 + F[C](F)F | 75.6
- C-F: COc1ccc2cc(C(C)([C](F)F)c3cnco3)ccc2c1 + fluorine atom, [F] | 127.2
- C-H: [CH2]Oc1ccc2cc(C(C)(c3cnco3)C(F)(F)F)ccc2c1 + hydrogen atom, [H] | 98.1
- C-H: COc1[c]cc2cc(C(C)(c3cnco3)C(F)(F)F)ccc2c1 + hydrogen atom, [H] | 114.1
- C-H: COc1c[c]c2cc(C(C)(c3cnco3)C(F)(F)F)ccc2c1 + hydrogen atom, [H] | 113.2
- C-H: COc1ccc2[c]c(C(C)(c3cnco3)C(F)(F)F)ccc2c1 + hydrogen atom, [H] | 112.1
- C-H: [CH2]C(c1ccc2cc(OC)ccc2c1)(c1cnco1)C(F)(F)F + hydrogen atom, [H] | 103.1
- C-H: COc1ccc2cc(C(C)(c3[c]nco3)C(F)(F)F)ccc2c1 + hydrogen atom, [H] | 119.7
- C-H: COc1ccc2cc(C(C)(c3cn[c]o3)C(F)(F)F)ccc2c1 + hydrogen atom, [H] | 119.0
- C-H: COc1ccc2cc(C(C)(c3cnco3)C(F)(F)F)[c]cc2c1 + hydrogen atom, [H] | 111.8
- C-H: COc1ccc2cc(C(C)(c3cnco3)C(F)(F)F)c[c]c2c1 + hydrogen atom, [H] | 113.2
- C-H: COc1[c]c2ccc(C(C)(c3cnco3)C(F)(F)F)cc2cc1 + hydrogen atom, [H] | 113.6